Molecules in contact, computed (isolated molecules, best geometry found, against the relaxed molecules far apart, ±0.1 kcal/mol)

| pair | energy gained on contact (kcal/mol) |
| --- | --- |
| CC(CN)CN with thiophene (c1ccsc1) | 2.4 |
| dimethylamine (CNC) with dimethyl sulfone (CS(C)(=O)=O) | 6.5 |
| formate (O=C[O-]) with nitromethane (C[N+](=O)[O-]) | 18.8 |
| pyridine (c1ccncc1) with ethylene glycol (OCCO) | 9.1 |